Calculated geometry of CP(C)NN[C@H]1CC[C@H]1[C@H](O)c1ccncc1, C12H20N3OP (gas phase, Å, at the energy minimum)

37
CP(C)NN[C@H]1CC[C@H]1[C@H](O)c1ccncc1
C -2.71 -0.50 -2.69
P -1.49 0.16 -3.88
C -0.40 -1.32 -3.99
N -0.63 1.23 -2.87
N 0.04 0.73 -1.72
C 0.06 1.72 -0.64
C -1.35 2.01 -0.10
C -1.10 1.02 1.06
C 0.41 1.07 0.73
C 1.19 -0.25 0.76
O 0.51 -1.29 0.11
C 1.44 -0.65 2.19
C 2.40 0.01 2.95
C 2.58 -0.35 4.28
N 1.88 -1.31 4.89
C 0.97 -1.94 4.15
C 0.71 -1.65 2.81
H -3.23 -1.34 -3.14
H -2.23 -0.83 -1.77
H -3.44 0.27 -2.46
H 0.49 -1.09 -4.56
H -0.94 -2.11 -4.51
H -0.11 -1.70 -3.00
H -0.12 1.95 -3.36
H 1.00 0.51 -1.97
H 0.65 2.60 -0.92
H -2.16 1.78 -0.79
H -1.44 3.03 0.24
H -1.38 1.34 2.06
H -1.52 0.04 0.87
H 0.93 1.80 1.35
H 2.17 -0.08 0.29
H 0.09 -0.89 -0.67
H 3.01 0.80 2.52
H 3.32 0.15 4.89
H 0.41 -2.72 4.65
H -0.03 -2.21 2.25

Rotational constants (GHz): 1.029, 0.189, 0.180